## Conformers of CN(CS[C@H]1CCCC[C@@H]2S[C@@H]12)c1nnns1, computed (isolated molecules, atoms numbered as in the SMILES, hydrogens last, machine-learned potential, ±0.1 kcal/mol)

conformer,shape,energy above the lowest (kcal/mol)
1,C1-N2-C3-S4 -72°; N2-C3-S4-C5 -65°; C3-S4-C5-C6 162°; C1-N2-C13-N14 1°,0.00
2,C1-N2-C3-S4 -63°; N2-C3-S4-C5 -78°; C3-S4-C5-C6 -45°; C1-N2-C13-N14 -176°,0.65
3,C1-N2-C3-S4 64°; N2-C3-S4-C5 84°; C3-S4-C5-C6 -60°; C1-N2-C13-N14 178°,1.37